# Reaction enthalpies from bond strengths, calculated (isolated molecules, 298.15 K, bond dissociation enthalpies in kJ/mol, from a machine-learned potential, ±2 kJ/mol)

O=C(CS)NCC(F)(F)F + hydrogen chloride (Cl) -> O=C(CS)NC(Cl)C(F)(F)F + hydrogen ([H][H]); broken C-H in O=C(CS)NCC(F)(F)F 396.9, Cl-H in hydrogen chloride (Cl) 431.1; formed C-Cl in O=C(CS)NC(Cl)C(F)(F)F 315.7, H-H in hydrogen ([H][H]) 435.4; ΔH 828.0 - 751.1 = 76.9 kJ/mol